**Bond dissociation enthalpies (calculated, isolated molecules, 298.15 K, machine-learned potential, ±0.5 kcal/mol)**

COC(=O)NCN(C)C:

| bond | radicals formed | bond dissociation enthalpy (kcal/mol) |
| --- | --- | --- |
| N-H | COC(=O)[N]CN(C)C + hydrogen atom, [H] | 107.3 |
| C-N | CO[C]=O + CN(C)C[NH] | 102.0 |
| C-O | methoxy radical, C[O] + CN(C)CN[C]=O | 98.6 |
| C-H | [CH2]OC(=O)NCN(C)C + hydrogen atom, [H] | 98.6 |
| C-H | COC(=O)N[CH]N(C)C + hydrogen atom, [H] | 94.0 |
| C-H | [CH2]N(C)CNC(=O)OC + hydrogen atom, [H] | 91.6 |
| C-N | COC([NH])=O + [CH2]N(C)C | 90.4 |
| C-O | methyl radical, [CH3] + CN(C)CNC([O])=O | 86.8 |
| C-N | C[N]CNC(=O)OC + methyl radical, [CH3] | 79.4 |
| C-N | [CH2]NC(=O)OC + C[N]C | 75.9 |

COC(=O)NCO:

| bond | radicals formed | bond dissociation enthalpy (kcal/mol) |
| --- | --- | --- |
| N-H | COC(=O)[N]CO + hydrogen atom, [H] | 109.1 |
| O-H | COC(=O)NC[O] + hydrogen atom, [H] | 107.5 |
| C-N | CO[C]=O + [NH]CO | 103.0 |
| C-O | methoxy radical, C[O] + O=[C]NCO | 101.0 |
| C-H | [CH2]OC(=O)NCO + hydrogen atom, [H] | 99.5 |
| C-N | COC([NH])=O + [CH2]O | 98.5 |
| C-H | COC(=O)N[CH]O + hydrogen atom, [H] | 97.0 |
| C-O | [CH2]NC(=O)OC + hydroxyl radical, [OH] | 93.5 |
| C-O | methyl radical, [CH3] + [O]C(=O)NCO | 89.0 |

COC(=O)NCOC(C)=O:

| bond | radicals formed | bond dissociation enthalpy (kcal/mol) |
| --- | --- | --- |
| N-H | COC(=O)[N]COC(C)=O + hydrogen atom, [H] | 111.7 |
| C-N | CO[C]=O + CC(=O)OC[NH] | 104.2 |
| C-O | COC(=O)NC[O] + acetyl radical, C[C]=O | 101.0 |
| C-O | methoxy radical, C[O] + CC(=O)OCN[C]=O | 100.6 |
| C-H | COC(=O)N[CH]OC(C)=O + hydrogen atom, [H] | 99.9 |
| C-N | COC([NH])=O + [CH2]OC(C)=O | 99.9 |
| C-H | [CH2]OC(=O)NCOC(C)=O + hydrogen atom, [H] | 99.5 |
| C-H | [CH2]C(=O)OCNC(=O)OC + hydrogen atom, [H] | 98.5 |
| C-C | COC(=O)NCO[C]=O + methyl radical, [CH3] | 95.0 |
| C-O | methyl radical, [CH3] + CC(=O)OCNC([O])=O | 88.3 |
| C-O | [CH2]NC(=O)OC + CC([O])=O | 86.9 |

COC(=O)NCS(C)(=O)=O:

| bond | radicals formed | bond dissociation enthalpy (kcal/mol) |
| --- | --- | --- |
| N-H | COC(=O)[N]CS(C)(=O)=O + hydrogen atom, [H] | 109.8 |
| C-H | [CH2]S(=O)(=O)CNC(=O)OC + hydrogen atom, [H] | 104.2 |
| C-N | CO[C]=O + CS(=O)(=O)C[NH] | 102.9 |
| C-O | methoxy radical, C[O] + CS(=O)(=O)CN[C]=O | 101.1 |
| C-H | [CH2]OC(=O)NCS(C)(=O)=O + hydrogen atom, [H] | 99.8 |
| C-N | COC([NH])=O + [CH2]S(C)(=O)=O | 99.4 |
| C-H | COC(=O)N[CH]S(C)(=O)=O + hydrogen atom, [H] | 93.5 |
| C-O | methyl radical, [CH3] + CS(=O)(=O)CNC([O])=O | 89.6 |
| C-S | COC(=O)NC[S](=O)=O + methyl radical, [CH3] | 71.9 |
| C-S | [CH2]NC(=O)OC + C[S](=O)=O | 66.2 |